# Geometry and vibrations, computed (isolated molecules, Å, at the energy minimum)

## O=C(c1cncnc1)c1ccncc1C[C@@H]1CSC[C@H]1[N+](=O)[O-], C15H14N4O3S

37
C15H14N4O3S
O 0.03 -0.69 2.33
H 1.10 0.97 3.96
C 1.43 1.12 1.84
C -3.02 1.05 -1.67
H -1.49 -2.64 -0.77
C 0.39 -1.76 -0.39
H -1.21 -2.24 0.92
H -3.69 -1.80 -0.12
H -2.31 -0.88 -2.37
O -0.11 1.25 -1.55
C 3.04 -1.69 -1.12
C -3.33 -0.82 0.20
H -1.46 0.20 0.34
C 2.39 3.53 2.44
S -4.36 0.47 -0.59
C 0.84 -0.21 1.56
H 3.34 -0.34 0.52
H -2.55 1.94 -1.26
C 0.93 -2.46 -1.47
O -0.31 -0.04 -3.27
C 1.28 -0.96 0.35
N 2.21 -2.44 -1.84
H -3.42 -0.75 1.28
H 1.88 1.72 -0.19
C -2.01 -0.09 -1.69
N -0.70 0.41 -2.21
C -1.89 -0.60 -0.26
C 1.47 1.59 3.15
C -1.08 -1.89 -0.10
H -3.41 1.26 -2.66
H 0.28 -3.07 -2.08
H 2.79 4.50 2.69
N 1.96 2.79 3.47
C 2.62 -0.93 -0.03
N 2.39 3.20 1.15
C 1.91 1.99 0.86
H 4.08 -1.69 -1.42

Harmonic vibrations (cm^-1): 14, 30, 46, 57, 67, 77, 81, 94, 114, 128, 155, 187, 220, 236, 254, 257, 288, 348, 360, 394, 404, 410, 423, 443, 479, 522, 561, 597, 635, 644, 672, 692, 726, 739, 743, 751, 765, 788, 805, 842, 848, 860, 896, 919, 944, 953, 961, 965, 999, 1010, 1031, 1031, 1053, 1063, 1072, 1089, 1120, 1124, 1140, 1159, 1191, 1200, 1217, 1219, 1234, 1237, 1251, 1266, 1274, 1312, 1318, 1323, 1337, 1348, 1377, 1379, 1400, 1406, 1441, 1447, 1464, 1481, 1497, 1503, 1524, 1598, 1600, 1608, 1626, 1633, 1717, 3037, 3060, 3078, 3080, 3107, 3115, 3128, 3142, 3159, 3181, 3189, 3192, 3196, 3201
Zero-point energy: 739.1 kJ/mol
Entropy at 298.15 K (vibrations below 60 cm^-1 counted as 60): 611.7 J/(mol K)
Rotational constants (GHz): 0.318, 0.203, 0.162

## NC[C@@H]1O[C@@H]1OC(F)(F)F, C4H6F3NO2

16
C4H6F3NO2
C -1.61 0.44 0.51
H -2.03 0.85 2.47
C 1.86 -1.54 -0.57
N -1.29 1.02 1.81
O -0.44 0.25 -1.71
H -1.54 -0.65 0.46
F 2.05 -2.54 0.26
F 1.49 -2.01 -1.75
H 1.47 0.95 -1.15
C -0.67 1.03 -0.51
O 0.93 -0.72 -0.03
H -2.63 0.73 0.24
C 0.60 0.41 -0.80
F 3.03 -0.91 -0.75
H -0.76 2.10 -0.68
H -0.45 0.60 2.18

Harmonic vibrations (cm^-1): 28, 51, 86, 149, 198, 263, 281, 361, 434, 459, 521, 542, 622, 676, 701, 817, 844, 864, 898, 982, 1068, 1076, 1116, 1146, 1180, 1209, 1219, 1270, 1292, 1310, 1325, 1389, 1434, 1516, 1518, 1665, 3046, 3100, 3161, 3184, 3514, 3603
Zero-point energy: 299.8 kJ/mol
Entropy at 298.15 K (vibrations below 60 cm^-1 counted as 60): 409.4 J/(mol K)
Rotational constants (GHz): 2.461, 0.803, 0.712